**Computed conformers (gas phase, atoms numbered as in the SMILES, hydrogens last, ±0.1 kcal/mol)**

N[C@@]1(OC(F)(F)F)c2nonc2O[C@@H]1S

conformer,shape,ΔE (kcal/mol)
1,H16-N1-C2-O3 -71°; N1-C2-O3-C4 83°; C2-O3-C4-F5 84°; O13-C14-S15-H19 87°,0.00
2,H16-N1-C2-O3 64°; N1-C2-O3-C4 -40°; C2-O3-C4-F5 81°; O13-C14-S15-H19 59°,1.20
3,H16-N1-C2-O3 56°; N1-C2-O3-C4 153°; C2-O3-C4-F5 -72°; O13-C14-S15-H19 -73°,1.31
4,H16-N1-C2-O3 -162°; N1-C2-O3-C4 85°; C2-O3-C4-F5 -39°; O13-C14-S15-H19 -75°,2.42
5,H16-N1-C2-O3 -65°; N1-C2-O3-C4 87°; C2-O3-C4-F5 -39°; O13-C14-S15-H19 -74°,3.40

N[C@@]1(OC(F)(F)F)c2nonc2O[C@H]1S

conformer,shape,ΔE (kcal/mol)
1,H16-N1-C2-O3 -76°; N1-C2-O3-C4 83°; C2-O3-C4-F5 -160°; O13-C14-S15-H19 66°,0.00
2,H16-N1-C2-O3 -59°; N1-C2-O3-C4 -43°; C2-O3-C4-F5 -165°; O13-C14-S15-H19 66°,0.87
3,H16-N1-C2-O3 52°; N1-C2-O3-C4 -173°; C2-O3-C4-F5 -155°; O13-C14-S15-H19 -96°,2.60
4,H16-N1-C2-O3 77°; N1-C2-O3-C4 47°; C2-O3-C4-F5 159°; O13-C14-S15-H19 59°,2.64
5,H16-N1-C2-O3 164°; N1-C2-O3-C4 -44°; C2-O3-C4-F5 -42°; O13-C14-S15-H19 -171°,4.14

C=C(C)CC(=O)OC(=O)CO

conformer,shape,ΔE (kcal/mol)
1,C1-C2-C4-C5 117°; C2-C4-C5-O6 131°; C4-C5-O7-C8 -49°; C5-O7-C8-O9 -17°; O7-C8-C10-O11 176°; hydrogen bond O11-H···O9 2.11 Å,0.00
2,C1-C2-C4-C5 114°; C2-C4-C5-O6 -8°; C4-C5-O7-C8 173°; C5-O7-C8-O9 171°; O7-C8-C10-O11 -171°; hydrogen bond O11-H···O9 2.05 Å,1.20
3,C1-C2-C4-C5 112°; C2-C4-C5-O6 -5°; C4-C5-O7-C8 171°; C5-O7-C8-O9 133°; O7-C8-C10-O11 -11°; hydrogen bond O11-H···O6 2.17 Å,1.28
4,C1-C2-C4-C5 104°; C2-C4-C5-O6 89°; C4-C5-O7-C8 166°; C5-O7-C8-O9 165°; O7-C8-C10-O11 -164°; hydrogen bond O11-H···O9 2.07 Å,1.41
5,C1-C2-C4-C5 -111°; C2-C4-C5-O6 -95°; C4-C5-O7-C8 -172°; C5-O7-C8-O9 -173°; O7-C8-C10-O11 172°; hydrogen bond O11-H···O9 2.05 Å,1.43

C[C@@H](CCF)N=O

conformer,shape,ΔE (kcal/mol)
1,C1-C2-C3-C4 -173°; C2-C3-C4-F5 65°; C1-C2-N6-O7 118°,0.00
2,C1-C2-C3-C4 -62°; C2-C3-C4-F5 -58°; C1-C2-N6-O7 122°,0.56
3,C1-C2-C3-C4 -77°; C2-C3-C4-F5 66°; C1-C2-N6-O7 -122°,0.95
4,C1-C2-C3-C4 -168°; C2-C3-C4-F5 -62°; C1-C2-N6-O7 106°,1.09
5,C1-C2-C3-C4 -68°; C2-C3-C4-F5 -177°; C1-C2-N6-O7 121°,1.47

CN(CCC(=O)O)C(=O)CN

conformer,shape,ΔE (kcal/mol)
1,C1-N2-C3-C4 116°; N2-C3-C4-C5 -67°; C3-C4-C5-O6 -12°; C4-C5-O7-H19 178°; C1-N2-C8-O9 173°,0.00
2,C1-N2-C3-C4 62°; N2-C3-C4-C5 65°; C3-C4-C5-O6 30°; C4-C5-O7-H19 -178°; C1-N2-C8-O9 -3°,1.47
3,C1-N2-C3-C4 96°; N2-C3-C4-C5 -175°; C3-C4-C5-O6 6°; C4-C5-O7-H19 -180°; C1-N2-C8-O9 -175°,1.70
4,C1-N2-C3-C4 90°; N2-C3-C4-C5 -176°; C3-C4-C5-O6 4°; C4-C5-O7-H19 -180°; C1-N2-C8-O9 -170°,1.72
5,C1-N2-C3-C4 -78°; N2-C3-C4-C5 -180°; C3-C4-C5-O6 -1°; C4-C5-O7-H19 -180°; C1-N2-C8-O9 -4°,2.29

NC(=O)c1ccc2nnc3c(C(N)=O)cccc3c2c1

conformer,shape,ΔE (kcal/mol)
1,H21-N1-C2-O3 162°; N1-C2-C4-C5 -19°; C10-C11-C12-N13 -1°; C11-C12-N13-H25 179°; hydrogen bond N13-H···N9 1.93 Å,0.00
2,H21-N1-C2-O3 -159°; N1-C2-C4-C5 -157°; C10-C11-C12-N13 2°; C11-C12-N13-H25 -2°; hydrogen bond N13-H···N9 1.93 Å,0.39